Enthalpies of isomers of C7H10O3S, calculated (isolated molecules, 298.15 K, machine-learned potential, ±0.2 kcal/mol)

isomer: relative enthalpy (kcal/mol)
CC(=O)O[C@H]1CC[C@H](S)C1=O: 0.0
CC(=O)O[C@H]1CC[C@@H](S)C1=O: 0.6